Vibrations, computed (isolated molecules, harmonic):

**CS(=O)(=O)CNS(=O)(=O)[C@H]1CN1, C4H10N2O4S2**

Harmonic vibrations (cm^-1): 20, 54, 56, 85, 149, 200, 208, 222, 245, 282, 320, 340, 371, 412, 447, 458, 503, 538, 560, 624, 695, 721, 778, 861, 869, 886, 948, 967, 974, 1003, 1016, 1122, 1127, 1144, 1170, 1181, 1188, 1228, 1270, 1300, 1322, 1354, 1361, 1376, 1391, 1445, 1456, 1464, 1470, 1507, 3063, 3076, 3145, 3164, 3168, 3182, 3189, 3246, 3494, 3552
Zero-point energy: 4.523 eV
Entropy at 298.15 K (vibrations below 60 cm^-1 counted as 60): 473.8 J/(mol K)
Rotational constants (GHz): 2.017, 0.388, 0.380

**O/N=C/c1cc(C#Cc2csnn2)sc1C#Cc1cn[nH]c1, C14H7N5OS2**

Harmonic vibrations (cm^-1): 9, 12, 18, 22, 36, 56, 92, 94, 115, 120, 138, 176, 188, 196, 294, 303, 322, 358, 399, 412, 417, 422, 438, 485, 490, 524, 530, 543, 545, 554, 563, 622, 646, 664, 685, 686, 705, 738, 789, 792, 804, 817, 873, 881, 902, 946, 959, 975, 985, 1005, 1021, 1058, 1086, 1162, 1175, 1207, 1221, 1250, 1262, 1282, 1331, 1342, 1378, 1405, 1414, 1460, 1478, 1506, 1535, 1580, 1615, 1671, 2275, 2284, 3138, 3238, 3265, 3268, 3277, 3685, 3841
Zero-point energy: 5.087 eV
Entropy at 298.15 K (vibrations below 60 cm^-1 counted as 60): 622.5 J/(mol K)
Rotational constants (GHz): 0.451, 0.071, 0.061